# Conformers of O=C1N[C@H](c2ccco2)[C@@H]1c1ccncc1, calculated (isolated molecules, atoms numbered as in the SMILES, hydrogens last, machine-learned potential, ±0.4 kJ/mol)

conformer	shape	energy above the lowest (kJ/mol)
1	N3-C4-C5-C6 -20°; C4-C10-C11-C12 67°	0.0
2	N3-C4-C5-C6 -22°; C4-C10-C11-C12 63°	0.1
3	N3-C4-C5-C6 140°; C4-C10-C11-C12 -117°	1.4